## Computed conformers (gas phase, atoms numbered as in the SMILES, hydrogens last, ±0.1 kcal/mol)

### O=C(N[C@@H](C(=O)O)C(F)(F)F)c1ccccc1

| conformer | shape | ΔE (kcal/mol) |
| --- | --- | --- |
| 1 | O1-C2-N3-C4 6°; C2-N3-C4-C5 135°; N3-C4-C5-O6 9°; C4-C5-O7-H20 -178°; N3-C4-C8-F9 170° | 0.00 |
| 2 | O1-C2-N3-C4 10°; C2-N3-C4-C5 83°; N3-C4-C5-O6 23°; C4-C5-O7-H20 -180°; N3-C4-C8-F9 64° | 0.76 |
| 3 | O1-C2-N3-C4 -6°; C2-N3-C4-C5 81°; N3-C4-C5-O6 114°; C4-C5-O7-H20 3°; N3-C4-C8-F9 -180°; hydrogen bond O7-H···O1 1.77 Å | 1.04 |
| 4 | O1-C2-N3-C4 -4°; C2-N3-C4-C5 81°; N3-C4-C5-O6 113°; C4-C5-O7-H20 2°; N3-C4-C8-F9 -56°; hydrogen bond O7-H···O1 1.79 Å | 1.73 |

### O=C(N[C@@H](CO)C1CC1)c1ccccc1

| conformer | shape | ΔE (kcal/mol) |
| --- | --- | --- |
| 1 | O1-C2-N3-C4 -7°; C2-N3-C4-C5 64°; N3-C4-C5-O6 -87°; C4-C5-O6-H20 49°; N3-C4-C7-C8 147°; hydrogen bond O6-H···O1 1.84 Å | 0.00 |
| 2 | O1-C2-N3-C4 -10°; C2-N3-C4-C5 67°; N3-C4-C5-O6 -84°; C4-C5-O6-H20 45°; N3-C4-C7-C8 145°; hydrogen bond O6-H···O1 1.83 Å | 0.13 |
| 3 | O1-C2-N3-C4 4°; C2-N3-C4-C5 138°; N3-C4-C5-O6 55°; C4-C5-O6-H20 62°; N3-C4-C7-C8 36° | 0.93 |
| 4 | O1-C2-N3-C4 6°; C2-N3-C4-C5 82°; N3-C4-C5-O6 64°; C4-C5-O6-H20 -169°; N3-C4-C7-C8 80° | 1.99 |
| 5 | O1-C2-N3-C4 -3°; C2-N3-C4-C5 80°; N3-C4-C5-O6 -162°; C4-C5-O6-H20 73°; N3-C4-C7-C8 -71° | 3.07 |

### O=C(N[C@@H](Cl)C(=O)O)c1ccccc1

| conformer | shape | ΔE (kcal/mol) |
| --- | --- | --- |
| 1 | O1-C2-N3-C4 4°; C2-N3-C4-Cl5 88°; N3-C4-C6-O7 -20°; C4-C6-O8-H17 177°; O1-C2-C9-C10 17° | 0.00 |
| 2 | O1-C2-N3-C4 8°; C2-N3-C4-Cl5 91°; N3-C4-C6-O7 142°; C4-C6-O8-H17 -178°; O1-C2-C9-C10 -160° | 1.88 |
| 3 | O1-C2-N3-C4 -3°; C2-N3-C4-Cl5 83°; N3-C4-C6-O7 7°; C4-C6-O8-H17 13°; O1-C2-C9-C10 160° | 2.41 |
| 4 | O1-C2-N3-C4 -14°; C2-N3-C4-Cl5 -58°; N3-C4-C6-O7 123°; C4-C6-O8-H17 6°; O1-C2-C9-C10 152°; hydrogen bond O8-H···O1 1.67 Å | 2.46 |

### O=C(N[C@@H](Cl)C(F)(F)F)c1ccccc1

| conformer | shape | ΔE (kcal/mol) |
| --- | --- | --- |
| 1 | O1-C2-N3-C4 7°; C2-N3-C4-Cl5 103°; N3-C4-C6-F7 -56°; O1-C2-C10-C11 22° | 0.00 |
| 2 | O1-C2-N3-C4 8°; C2-N3-C4-Cl5 98°; N3-C4-C6-F7 63°; O1-C2-C10-C11 -168° | 0.09 |
| 3 | O1-C2-N3-C4 163°; C2-N3-C4-Cl5 117°; N3-C4-C6-F7 -56°; O1-C2-C10-C11 -41° | 3.81 |